# Bonds broken and formed, calculated (gas phase, 298.15 K, bond dissociation enthalpies in kJ/mol, from a machine-learned potential, ±2 kJ/mol)

CC(=O)OCOC(=O)CC(C)C + Br -> CC(=O)OCBr + CC(C)CC(=O)O
Broken: C-O in CC(=O)OCOC(=O)CC(C)C 375.6, Br-H in Br 364.7
Formed: C-Br in CC(=O)OCBr 276.8, O-H in CC(C)CC(=O)O 457.8
ΔH = 740.3 - 734.6 = 5.7 kJ/mol

CC(C)CC(C(=O)NCBr)[N+](=O)[O-] + C -> CC(=O)NCBr + CC(C)CC[N+](=O)[O-]
Broken: C-C in CC(C)CC(C(=O)NCBr)[N+](=O)[O-] 347.3, C-H in C 438.0
Formed: C-C in CC(=O)NCBr 376.1, C-H in CC(C)CC[N+](=O)[O-] 403.6
ΔH = 785.3 - 779.7 = 5.6 kJ/mol